Computed deprotonation enthalpies (gas phase, 298.15 K, ±0.4 kcal/mol)

**OC1=CC1C1CC1**

ion formed: atom | deprotonation enthalpy (kcal/mol)
[O-]C1=CC1C1CC1: O | 343.8

**OC1=CC1CF**

[O-]C1=CC1CF: O | 337.8

**OC1C=C1**

[O-]C1C=C1: O | 371.9

**OC1C=C1S**

OC1C=C1[S-]: S | 333.6